**Conformers, computed (isolated molecules, atoms numbered as in the SMILES, hydrogens last, machine-learned potential, ±0.1 kcal/mol)**

CC(C)(C)c1occc1F:

conformer	shape	relative energy (kcal/mol)
1	C1-C2-C5-O6 -180°	0.00
2	C1-C2-C5-O6 1°	0.87

S[C@H]1COO1:

conformer	shape	relative energy (kcal/mol)
1	H6-S1-C2-C3 -43°	0.00
2	H6-S1-C2-C3 160°	1.02

9
S[C@H]1COO1 conformer 1, 0.00 kcal/mol
S 1.8714 -0.6995 -0.3323
C 0.5204 0.2111 0.3726
C -0.7803 0.4095 -0.3699
O -1.4873 0.0586 0.8382
O -0.2123 -0.5035 1.3967
H 1.1202 -1.6947 -0.8191
H 0.9441 1.1320 0.7755
H -1.0246 1.4132 -0.7058
H -0.9516 -0.3268 -1.1559

9
S[C@H]1COO1 conformer 2, 1.02 kcal/mol
S -0.5082 1.5588 0.9907
C 0.0990 -0.0191 0.4260
C -0.2558 -0.4159 -0.9862
O 1.1223 -0.7903 -1.1982
O 1.4949 -0.0272 0.0383
H -0.3922 1.3093 2.2983
H -0.0921 -0.7879 1.1715
H -0.9325 -1.2549 -1.1210
H -0.5354 0.4273 -1.6194

Cc1ccc(/C=C\c2cccc([C@H]3CO3)c2)cc1:

conformer	shape	relative energy (kcal/mol)
1	C4-C5-C6-C7 -135°; C6-C7-C8-C9 -143°; C11-C12-C13-C14 137°	0.00
2	C4-C5-C6-C7 -139°; C6-C7-C8-C9 -143°; C11-C12-C13-C14 135°	0.00
3	C4-C5-C6-C7 143°; C6-C7-C8-C9 144°; C11-C12-C13-C14 -48°	0.54
4	C4-C5-C6-C7 -38°; C6-C7-C8-C9 141°; C11-C12-C13-C14 -52°	0.56
5	C4-C5-C6-C7 -38°; C6-C7-C8-C9 137°; C11-C12-C13-C14 -51°	0.62

CS(=O)(=O)[C@@H]1CC[C@H](Oc2ccccc2)CC1:

conformer	shape	relative energy (kcal/mol)
1	C1-S2-C5-C6 -166°; C7-C8-O9-C10 77°; C8-O9-C10-C11 3°; S2 on C5 axial; O9 on C8 equatorial	0.00
2	C1-S2-C5-C6 -167°; C7-C8-O9-C10 161°; C8-O9-C10-C11 -3°; S2 on C5 axial; O9 on C8 equatorial	0.03
3	C1-S2-C5-C6 56°; C7-C8-O9-C10 162°; C8-O9-C10-C11 -3°; S2 on C5 axial; O9 on C8 equatorial	1.87
4	C1-S2-C5-C6 -58°; C7-C8-O9-C10 76°; C8-O9-C10-C11 180°	2.62
5	C1-S2-C5-C6 -180°; C7-C8-O9-C10 71°; C8-O9-C10-C11 -172°	3.27

CS(=O)(=O)[C@@H]1CC[C@@H](Oc2ccccc2)CC1:

conformer	shape	relative energy (kcal/mol)
1	C1-S2-C5-C6 -175°; C7-C8-O9-C10 -77°; C8-O9-C10-C11 176°; S2 on C5 equatorial; O9 on C8 equatorial	0.00
2	C1-S2-C5-C6 -64°; C7-C8-O9-C10 -78°; C8-O9-C10-C11 -3°; S2 on C5 equatorial; O9 on C8 equatorial	0.03
3	C1-S2-C5-C6 -174°; C7-C8-O9-C10 -166°; C8-O9-C10-C11 -173°; S2 on C5 equatorial; O9 on C8 equatorial	0.04
4	C1-S2-C5-C6 63°; C7-C8-O9-C10 -78°; C8-O9-C10-C11 180°; S2 on C5 equatorial; O9 on C8 equatorial	0.53

C#CCC[C@H](O)C1CC1:

conformer	shape	relative energy (kcal/mol)
1	C2-C3-C4-C5 -66°; C3-C4-C5-O6 -62°; C4-C5-O6-H16 -173°; C4-C5-C7-C8 -159°	0.00
2	C2-C3-C4-C5 -178°; C3-C4-C5-O6 61°; C4-C5-O6-H16 -171°; C4-C5-C7-C8 -86°	1.27
3	C2-C3-C4-C5 63°; C3-C4-C5-O6 -74°; C4-C5-O6-H16 48°; C4-C5-C7-C8 -156°	1.33
4	C2-C3-C4-C5 177°; C3-C4-C5-O6 -174°; C4-C5-O6-H16 -169°; C4-C5-C7-C8 -94°	1.38
5	C2-C3-C4-C5 82°; C3-C4-C5-O6 63°; C4-C5-O6-H16 -168°; C4-C5-C7-C8 -156°	1.61